Conformers (calculated, gas phase, atoms numbered as in the SMILES, hydrogens last, ±0.1 kcal/mol)

C[Si](C)(C)c1nc(S)no1

conformer,shape,energy above the lowest (kcal/mol)
1,C1-Si2-C5-N6 -22°; N6-C7-S8-H20 180°,0.00
2,C1-Si2-C5-N6 3°; N6-C7-S8-H20 0°,0.34

CSCOC(=O)/C=C/N(C)C

conformer,shape,energy above the lowest (kcal/mol)
1,C1-S2-C3-O4 -72°; S2-C3-O4-C5 102°; C3-O4-C5-O6 1°; O4-C5-C7-C8 179°; C7-C8-N9-C10 161°,0.00
2,C1-S2-C3-O4 -68°; S2-C3-O4-C5 -180°; C3-O4-C5-O6 1°; O4-C5-C7-C8 179°; C7-C8-N9-C10 161°,0.84
3,C1-S2-C3-O4 69°; S2-C3-O4-C5 -174°; C3-O4-C5-O6 0°; O4-C5-C7-C8 180°; C7-C8-N9-C10 161°,0.86
4,C1-S2-C3-O4 66°; S2-C3-O4-C5 141°; C3-O4-C5-O6 1°; O4-C5-C7-C8 -177°; C7-C8-N9-C10 -6°,1.18
5,C1-S2-C3-O4 -70°; S2-C3-O4-C5 173°; C3-O4-C5-O6 1°; O4-C5-C7-C8 0°; C7-C8-N9-C10 -160°,1.62

CC(C)CC(=O)Cc1ccc(F)cc1

conformer,shape,energy above the lowest (kcal/mol)
1,C1-C2-C4-C5 67°; C2-C4-C5-O6 26°; C4-C5-C7-C8 78°; C5-C7-C8-C9 -113°,0.00
2,C1-C2-C4-C5 68°; C2-C4-C5-O6 19°; C4-C5-C7-C8 76°; C5-C7-C8-C9 -118°,0.05
3,C1-C2-C4-C5 169°; C2-C4-C5-O6 -15°; C4-C5-C7-C8 62°; C5-C7-C8-C9 69°,0.68
4,C1-C2-C4-C5 179°; C2-C4-C5-O6 121°; C4-C5-C7-C8 -59°; C5-C7-C8-C9 112°,0.98
5,C1-C2-C4-C5 177°; C2-C4-C5-O6 106°; C4-C5-C7-C8 -69°; C5-C7-C8-C9 -66°,1.16

N[C@@H]1C[C@@H](S(N)(=O)=O)S[C@@H](NS(=O)(=O)C2(N)CCC2)N1C=O

conformer,shape,energy above the lowest (kcal/mol)
1,H23-N1-C2-C3 68°; C3-C4-S5-N6 73°; C4-S5-N6-H29 -146°; S9-C10-N11-S12 -140°; C10-N11-S12-O13 -139°; hydrogen bond N11-H···O22 1.98 Å,0.00
2,H23-N1-C2-C3 76°; C3-C4-S5-N6 70°; C4-S5-N6-H29 129°; S9-C10-N11-S12 150°; C10-N11-S12-O13 -13°,0.19
3,H23-N1-C2-C3 75°; C3-C4-S5-N6 -60°; C4-S5-N6-H29 118°; S9-C10-N11-S12 -95°; C10-N11-S12-O13 125°; hydrogen bond N11-H···O8 2.01 Å,2.02
4,H23-N1-C2-C3 -62°; C3-C4-S5-N6 60°; C4-S5-N6-H29 104°; S9-C10-N11-S12 -141°; C10-N11-S12-O13 -155°; hydrogen bond N11-H···O22 2.00 Å,2.65
5,H23-N1-C2-C3 -62°; C3-C4-S5-N6 72°; C4-S5-N6-H29 -146°; S9-C10-N11-S12 -147°; C10-N11-S12-O13 -24°; hydrogen bond N11-H···O22 2.02 Å,3.04

N[C@@H]1C[C@@H](S(N)(=O)=O)S[C@H](NS(=O)(=O)C2(N)CCC2)N1C=O

conformer,shape,energy above the lowest (kcal/mol)
1,H23-N1-C2-C3 -168°; C3-C4-S5-N6 60°; C4-S5-N6-H29 -72°; S9-C10-N11-S12 125°; C10-N11-S12-O13 135°; hydrogen bond N11-H···N1 2.08 Å,0.00
2,H23-N1-C2-C3 -166°; C3-C4-S5-N6 -60°; C4-S5-N6-H29 -115°; S9-C10-N11-S12 114°; C10-N11-S12-O13 39°,2.37
3,H23-N1-C2-C3 -169°; C3-C4-S5-N6 -172°; C4-S5-N6-H29 -102°; S9-C10-N11-S12 111°; C10-N11-S12-O13 170°; hydrogen bond N1-H···O22 2.14 Å,2.77
4,H23-N1-C2-C3 -168°; C3-C4-S5-N6 -57°; C4-S5-N6-H29 -112°; S9-C10-N11-S12 104°; C10-N11-S12-O13 -36°; hydrogen bond N11-H···N1 2.16 Å,3.23
5,H23-N1-C2-C3 -46°; C3-C4-S5-N6 -57°; C4-S5-N6-H29 -114°; S9-C10-N11-S12 126°; C10-N11-S12-O13 -29°; hydrogen bond N11-H···O22 2.02 Å,4.33

N[C@@H]1C[C@H](S(N)(=O)=O)S[C@H](NS(=O)(=O)C2(N)CCC2)N1C=O

conformer,shape,energy above the lowest (kcal/mol)
1,H23-N1-C2-C3 -169°; C3-C4-S5-N6 -68°; C4-S5-N6-H29 -112°; S9-C10-N11-S12 143°; C10-N11-S12-O13 -130°; hydrogen bond N1-H···O22 2.27 Å; hydrogen bond N16-H···N1 2.20 Å,0.00
2,H23-N1-C2-C3 -172°; C3-C4-S5-N6 -67°; C4-S5-N6-H29 -109°; S9-C10-N11-S12 140°; C10-N11-S12-O13 -155°,0.37
3,H23-N1-C2-C3 -175°; C3-C4-S5-N6 180°; C4-S5-N6-H29 65°; S9-C10-N11-S12 116°; C10-N11-S12-O13 32°; hydrogen bond N11-H···O8 2.05 Å; hydrogen bond N16-H···O8 2.29 Å,0.78
4,H23-N1-C2-C3 76°; C3-C4-S5-N6 -68°; C4-S5-N6-H29 -121°; S9-C10-N11-S12 -161°; C10-N11-S12-O13 25°; hydrogen bond N1-H···O13 2.18 Å,4.34
5,H23-N1-C2-C3 -52°; C3-C4-S5-N6 171°; C4-S5-N6-H29 -120°; S9-C10-N11-S12 172°; C10-N11-S12-O13 103°; hydrogen bond N11-H···N1 2.16 Å,4.75